Reaction enthalpies from bond strengths, calculated (isolated molecules, 298.15 K, bond dissociation enthalpies in kJ/mol, ±2 kJ/mol)

CS(=O)CC(N)C#N + methane (C) → CC(N)C#N + dimethyl sulfoxide (CS(C)=O): ΔH 5 kJ/mol
  broken: C-C in CS(=O)CC(N)C#N 305, C-H in methane (C) 438
  formed: C-C in CC(N)C#N 313, C-H in dimethyl sulfoxide (CS(C)=O) 425